Calculated electron affinities of radicals (gas phase, 298.15 K, from a machine-learned potential, ±0.03 eV)

radical,anion,electron affinity (eV)
C=CS(=O)(=O)[CH]COc1ccccc1,C=CS(=O)(=O)[CH-]COc1ccccc1,2.702
CC(C)(C)[CH]C(=O)ON=CCCO,CC(C)(C)[CH-]C(=O)ON=CCCO,2.244
CC(C)(C)CC(=O)ON=CCC[O],CC(C)(C)CC(=O)ON=CCC[O-],2.404
[CH2]C(=O)NC1CCNC2CCCCC21CCCc1ccno1,[CH2-]C(=O)NC1CCNC2CCCCC21CCCc1ccno1,1.935
CC(=O)[N]C1CCNC2CCCCC12CCCc1ccno1,CC(=O)[N-]C1CCNC2CCCCC12CCCc1ccno1,3.001
CC(=O)NC1CC[N]C2CCCCC21CCCc1ccno1,CC(=O)NC1CC[N-]C2CCCCC21CCCc1ccno1,1.298